Bonds broken and formed, computed (isolated molecules, 298.15 K, bond dissociation enthalpies in kcal/mol, ±0.6 kcal/mol)

CN(C)c1cc(C(C)(C)C)on1 + chloromethane, CCl → methane, C + CN(C)c1cc(C(C)(C)CCl)on1: ΔH -4.0 kcal/mol
  broken: H-C in CN(C)c1cc(C(C)(C)C)on1 103.0, C-Cl in chloromethane, CCl 83.6
  formed: H-C in methane, C 104.7, C-Cl in CN(C)c1cc(C(C)(C)CCl)on1 85.9